## Isomers of C5H9NO3 (calculated, gas phase, 298.15 K, machine-learned potential, ±0.008 eV)

isomer,enthalpy above the lowest of these (eV)
N[C@H]1C[C@@H](CO)OC1=O,0.000
N[C@H]1C[C@H](CO)OC1=O,0.039